Reaction enthalpies from bond strengths, computed (isolated molecules, 298.15 K, bond dissociation enthalpies in kJ/mol, ±2 kJ/mol)

COC(N)C(=O)OCC(C)C + hydrogen bromide, Br -> NBr + COCC(=O)OCC(C)C
Broken: N-C in COC(N)C(=O)OCC(C)C 333.6, Br-H in hydrogen bromide, Br 364.7
Formed: N-Br in NBr 217.8, C-H in COCC(=O)OCC(C)C 367.8
ΔH = 698.3 - 585.6 = 112.7 kJ/mol

COC(=O)COCOCC(F)(F)F + methane, C -> fluoromethane, CF + COC(=O)COCOCC(F)F
Broken: F-C in COC(=O)COCOCC(F)(F)F 535.3, C-H in methane, C 438.0
Formed: F-C in fluoromethane, CF 461.5, C-H in COC(=O)COCOCC(F)F 428.1
ΔH = 973.3 - 889.6 = 83.7 kJ/mol

CNC1Cc2snnc21 + chlorine, ClCl -> CNC1(Cl)Cc2snnc21 + hydrogen chloride, Cl
Broken: C-H in CNC1Cc2snnc21 373.5, Cl-Cl in chlorine, ClCl 242.0
Formed: C-Cl in CNC1(Cl)Cc2snnc21 324.0, H-Cl in hydrogen chloride, Cl 431.1
ΔH = 615.5 - 755.1 = -139.6 kJ/mol